**Conformers of C=C/C=C(/O)C(=O)CCl, computed (gas phase, atoms numbered as in the SMILES, hydrogens last, ±0.4 kJ/mol)**

conformer	shape	energy above the lowest (kJ/mol)
1	C1-C2-C3-C4 -175°; C3-C4-O5-H14 -178°; C3-C4-C6-O7 177°; C4-C6-C8-Cl9 -80°; hydrogen bond O5-H···O7 1.94 Å	0.0
2	C1-C2-C3-C4 -180°; C3-C4-O5-H14 180°; C3-C4-C6-O7 -180°; C4-C6-C8-Cl9 -180°; hydrogen bond O5-H···O7 1.93 Å	1.9
3	C1-C2-C3-C4 180°; C3-C4-O5-H14 0°; C3-C4-C6-O7 -1°; C4-C6-C8-Cl9 -180°	11.7
4	C1-C2-C3-C4 179°; C3-C4-O5-H14 6°; C3-C4-C6-O7 22°; C4-C6-C8-Cl9 68°	12.3
5	C1-C2-C3-C4 -62°; C3-C4-O5-H14 -178°; C3-C4-C6-O7 174°; C4-C6-C8-Cl9 -62°; hydrogen bond O5-H···O7 1.96 Å	16.4